## Calculated reaction enthalpies from bond strengths (isolated molecules, 298.15 K, bond dissociation enthalpies in kcal/mol, ±0.5 kcal/mol)

N#CCOCCN + hydrogen peroxide, OO → NCCOO + N#CCO
Broken: O-C in N#CCOCCN 75.7, O-O in hydrogen peroxide, OO 50.1
Formed: O-O in NCCOO 45.4, C-O in N#CCO 83.3
ΔH = 125.8 - 128.7 = -2.9 kcal/mol

NCCC(O)CCO + hydrogen sulfide, S → NCCC(O)S + ethanol, CCO
Broken: C-C in NCCC(O)CCO 86.6, S-H in hydrogen sulfide, S 90.9
Formed: C-S in NCCC(O)S 70.7, C-H in ethanol, CCO 101.9
ΔH = 177.5 - 172.6 = 4.9 kcal/mol